## Calculated conformers of C=C[C@H]1CCCNC1 (gas phase, atoms numbered as in the SMILES, hydrogens last, machine-learned potential, ±0.4 kJ/mol)

| conformer | shape | energy above the lowest (kJ/mol) |
| --- | --- | --- |
| 1 | C1-C2-C3-C4 119°; C2 on C3 equatorial | 0.00 |
| 2 | C1-C2-C3-C4 120°; C2 on C3 equatorial | 2.22 |
| 3 | C1-C2-C3-C4 -120°; C2 on C3 equatorial | 2.35 |
| 4 | C1-C2-C3-C4 -2°; C2 on C3 equatorial | 3.71 |
| 5 | C1-C2-C3-C4 112°; C2 on C3 axial | 4.83 |